Tautomeric equilibria, calculated (isolated molecules, 298.15 K, from a machine-learned potential, ±0.5 kcal/mol)

tautomer A: tautomer B | ΔH (A to B) (kcal/mol) | ΔG (A to B) (kcal/mol) | B at equilibrium (%)
CC(C)(C)CC=CC(=O)CC#N: CC(C)(C)C=CC=C(O)CC#N | 7.6 | 7.3 | <1
CC(C)(C)CC=CC(=O)CC#N: CC(C)(C)C=CCC(=O)CC#N | 1.9 | 1.8 | 5
CC(C)(C)CC=CC(=O)CC#N: CC(C)(C)CC=CC(O)=CC#N | 2.3 | 2.4 | 2
CC(C)(C)CC=CC(=O)CC#N: CC(C)(C)C=CCC(O)=CC#N | 6.0 | 6.1 | <1